Enthalpies of homolysis, calculated (gas phase, 298.15 K, ±1.9 kJ/mol)

OCC1C=CC=CC=C1

bond: radicals formed, enthalpy of homolysis (kJ/mol)
C-H: OCC1[C]=CC=CC=C1 + [H], 452
C-H: OCC1C=C[C]=CC=C1 + [H], 450
C-H: OCC1C=[C]C=CC=C1 + [H], 447
O-H: [O]CC1C=CC=CC=C1 + [H], 437
C-H: O[CH]C1C=CC=CC=C1 + [H], 398
C-O: [OH] + [CH2]C1C=CC=CC=C1, 394
C-H: OC[C]1C=CC=CC=C1 + [H], 307
C-C: [CH2]O + [CH]1C=CC=CC=C1, 253

CP(C)c1cscn1

C-H: CP(C)c1[c]scn1 + [H], 498
C-H: CP(C)c1cs[c]n1 + [H], 463
C-H: [CH2]P(C)c1cscn1 + [H], 414
C-P: C[P]C + [c]1cscn1, 373
C-P: [CH3] + C[P]c1cscn1, 299

CCc1csc(C=O)n1

C-H: CCc1[c]sc(C=O)n1 + [H], 494
C-C: [CH2]C + O=Cc1n[c]cs1, 445
C-H: [CH2]Cc1csc(C=O)n1 + [H], 427
C-C: CCc1cs[c]n1 + [CH]=O, 407
C-H: CCc1csc([C]=O)n1 + [H], 387
C-H: C[CH]c1csc(C=O)n1 + [H], 371
C-C: [CH3] + [CH2]c1csc(C=O)n1, 333

CCC1CNC1=O

N-H: CCC1C[N]C1=O + [H], 453
C-H: [CH2]CC1CNC1=O + [H], 426
C-H: CCC1[CH]NC1=O + [H], 410
C-H: C[CH]C1CNC1=O + [H], 410
C-H: CC[C]1CNC1=O + [H], 408
C-C: [CH2]C + O=C1[CH]CN1, 378
C-C: [CH3] + [CH2]C1CNC1=O, 373

COC(C)(O)C(F)F

C-F: COC(C)(O)[CH]F + [F], 507
O-H: COC(C)([O])C(F)F + [H], 457
C-H: [CH2]C(O)(OC)C(F)F + [H], 434
C-H: COC(C)(O)[C](F)F + [H], 433
C-O: CO[C](C)C(F)F + [OH], 414
C-H: [CH2]OC(C)(O)C(F)F + [H], 405
C-C: CO[C](C)O + F[CH]F, 380
C-C: CO[C](O)C(F)F + [CH3], 373
C-O: C[O] + C[C](O)C(F)F, 367
C-O: [CH3] + CC([O])(O)C(F)F, 358